Enthalpies of isomers of C13H16O3S, computed (isolated molecules, 298.15 K, from a machine-learned potential, ±1.1 kJ/mol)

| isomer | enthalpy above the lowest of these (kJ/mol) |
| --- | --- |
| CO[C@@]12OC[C@H](Oc3ccccc3)[C@@H]1CCS2 | 3.3 |
| CO[C@@]12OC[C@H](Oc3ccccc3)[C@H]1CCS2 | 43.3 |
| CO[C@@]12OC[C@@H](Oc3ccccc3)[C@H]1CCS2 | 50.7 |
| CO[C@@]12OC[C@@H](Oc3ccccc3)[C@@H]1CCS2 | 0.0 |